## Isomers (calculated, gas phase, 298.15 K, machine-learned potential, ±0.3 kcal/mol)

### C18H32ClNO2SSi

isomer: ΔH relative to the lowest isomer listed (kcal/mol)
C=C(CC[C@@H]1[C@@H]2[C@@H](OC)CCS[C@@H]2N[C@@H](Cl)[C@H]1[Si](C)(C)C)C(C)=O: 0.0
C=C(CC[C@@H]1[C@@H]2[C@H](N[C@@H](Cl)[C@H]1[Si](C)(C)C)SCC[C@H]2OC)C(C)=O: 1.7
C=C(CC[C@@H]1[C@@H]2[C@@H](OC)CCS[C@@H]2N[C@H](Cl)[C@H]1[Si](C)(C)C)C(C)=O: 6.1
C=C(CC[C@@H]1[C@@H]2[C@H](OC)CCS[C@@H]2N[C@H](Cl)[C@@H]1[Si](C)(C)C)C(C)=O: 19.0

### C14H25NO

C1C[C@@H]2CC[C@@H](O[C@@H]3CCNC3)CC[C@@H]2C1: 0.0
C1C[C@@H]2CC[C@H](O[C@@H]3CCNC3)CC[C@@H]2C1: 0.5
C1C[C@@H]2CCC(O[C@H]3CCNC3)CC[C@H]2C1: 1.0
C1C[C@@H]2CCC(O[C@@H]3CCNC3)CC[C@H]2C1: 1.5